Vibrations of CC(=O)N[C@@H]1CC[C@H](OC(C)=O)C1=O, C9H13NO4, calculated (gas phase, harmonic)

Vibrational wavenumbers, cm⁻¹: 30, 43, 48, 54, 88, 92, 124, 141, 174, 196, 244, 288, 325, 364, 380, 450, 471, 524, 578, 590, 624, 634, 657, 668, 723, 779, 869, 917, 935, 948, 1006, 1011, 1020, 1047, 1055, 1062, 1074, 1090, 1164, 1185, 1219, 1239, 1266, 1280, 1285, 1322, 1328, 1346, 1389, 1394, 1409, 1416, 1480, 1480, 1488, 1490, 1494, 1510, 1547, 1742, 1795, 1818, 2996, 3059, 3068, 3070, 3094, 3097, 3128, 3140, 3143, 3154, 3155, 3185, 3617
Zero-point energy: 5.971 eV
Entropy at 298.15 K (vibrations below 60 cm^-1 counted as 60): 512.5 J/(mol K)
Rotational constants (GHz): 1.556, 0.378, 0.352